Computed bond strengths (gas phase, 298.15 K, ±0.019 eV)

**CC#Cc1ccon1**

bond,radicals formed,bond dissociation enthalpy (eV)
C-C,[C]#CC + [c]1ccon1,6.173
C-C,[CH3] + [C]#Cc1ccon1,5.535
C-H,CC#Cc1[c]con1 + [H],5.293
C-H,CC#Cc1c[c]on1 + [H],5.138
C-H,[CH2]C#Cc1ccon1 + [H],3.886

**C#CC(=O)CC=O**

bond,radicals formed,bond dissociation enthalpy (eV)
C-H,[C]#CC(=O)CC=O + [H],5.757
C-C,[C]#C + O=[C]CC=O,4.966
C-H,C#CC(=O)C[C]=O + [H],3.884
C-H,C#CC(=O)[CH]C=O + [H],3.873
C-C,C#CC([CH2])=O + [CH]=O,3.239
C-C,C#C[C]=O + [CH2]C=O,3.210

**C#CC1CSCS1**

bond,radicals formed,bond dissociation enthalpy (eV)
C-H,[C]#CC1CSCS1 + [H],5.774
C-C,[C]#C + [CH]1CSCS1,4.953
C-H,C#CC1[CH]SCS1 + [H],3.994
C-H,C#CC1CS[CH]S1 + [H],3.771
C-H,C#C[C]1CSCS1 + [H],3.518

**O=[N+]([O-])CNCS**

bond,radicals formed,bond dissociation enthalpy (eV)
N-H,O=[N+]([O-])C[N]CS + [H],4.399
C-H,O=[N+]([O-])CN[CH]S + [H],3.970
S-H,O=[N+]([O-])CNC[S] + [H],3.796
C-N,[CH2][N+](=O)[O-] + [NH]CS,3.759
C-H,O=[N+]([O-])[CH]NCS + [H],3.687
C-N,[NH]C[N+](=O)[O-] + [CH2]S,3.454
C-S,[CH2]NC[N+](=O)[O-] + [SH],3.007
C-N,O=[N+][O-] + [CH2]NCS,2.445

**C#CCCCN=[N+]=[N-]**

bond,radicals formed,bond dissociation enthalpy (eV)
C-H,[C]#CCCCN=[N+]=[N-] + [H],5.775
C-C,[C]#C + [CH2]CCN=[N+]=[N-],5.463
C-H,C#CC[CH]CN=[N+]=[N-] + [H],4.415
C-H,C#CCC[CH]N=[N+]=[N-] + [H],3.968
C-H,C#C[CH]CCN=[N+]=[N-] + [H],3.909
C-C,C#CC[CH2] + [CH2]N=[N+]=[N-],3.595
C-C,C#C[CH2] + [CH2]CN=[N+]=[N-],3.475
C-N,C#CCC[CH2] + [N]=[N+]=[N-],3.166

**O=CCCC(F)Cl**

bond,radicals formed,bond dissociation enthalpy (eV)
C-F,O=CCC[CH]Cl + [F],4.865
C-H,O=CC[CH]C(F)Cl + [H],4.339
C-H,O=CCC[C](F)Cl + [H],4.290
C-C,[CH2]CC=O + F[CH]Cl,4.018
C-H,O=C[CH]CC(F)Cl + [H],3.995
C-H,O=[C]CCC(F)Cl + [H],3.913
C-Cl,O=CCC[CH]F + [Cl],3.737
C-C,[CH2]C=O + [CH2]C(F)Cl,3.661
C-C,[CH]=O + [CH2]CC(F)Cl,3.657